Reaction enthalpies from bond strengths (computed, isolated molecules, 298.15 K, bond dissociation enthalpies in kJ/mol, machine-learned potential, ±2 kJ/mol)

CC(CCl)CCl + chlorine (ClCl) → dichloromethane (ClCCl) + CC(Cl)CCl
Broken: C-C in CC(CCl)CCl 362.1, Cl-Cl in chlorine (ClCl) 242.0
Formed: C-Cl in dichloromethane (ClCCl) 329.8, C-Cl in CC(Cl)CCl 348.2
ΔH = 604.1 - 678.0 = -73.9 kJ/mol

CC(CCl)C[N+](=O)[O-] + bromine (BrBr) → O=[N+]([O-])CC(Br)CCl + bromomethane (CBr)
Broken: C-C in CC(CCl)C[N+](=O)[O-] 374.4, Br-Br in bromine (BrBr) 192.5
Formed: C-Br in O=[N+]([O-])CC(Br)CCl 285.3, C-Br in bromomethane (CBr) 293.5
ΔH = 566.9 - 578.8 = -11.9 kJ/mol

CC(CF)CC(C)(C)C + hydrogen peroxide (OO) → OCF + CC(O)CC(C)(C)C
Broken: C-C in CC(CF)CC(C)(C)C 370.7, O-O in hydrogen peroxide (OO) 209.5
Formed: C-O in OCF 431.5, C-O in CC(O)CC(C)(C)C 391.9
ΔH = 580.2 - 823.4 = -243.2 kJ/mol

CC(CF)CC(F)(F)F + water (O) → OCC(F)(F)F + CCCF
Broken: C-C in CC(CF)CC(F)(F)F 382.0, O-H in water (O) 496.4
Formed: C-O in OCC(F)(F)F 397.9, C-H in CCCF 416.9
ΔH = 878.4 - 814.8 = 63.6 kJ/mol